Conformers (calculated, isolated molecules, atoms numbered as in the SMILES, hydrogens last, from a machine-learned potential, ±0.1 kcal/mol)

**C[S@@](=O)C(=O)CC(=O)C(F)(F)F**

conformer,shape,relative energy (kcal/mol)
1,C1-S2-C4-O5 62°; S2-C4-C6-C7 58°; C4-C6-C7-O8 44°; C6-C7-C9-F10 156°,0.00
2,C1-S2-C4-O5 61°; S2-C4-C6-C7 -61°; C4-C6-C7-O8 -21°; C6-C7-C9-F10 -180°,1.64
3,C1-S2-C4-O5 64°; S2-C4-C6-C7 160°; C4-C6-C7-O8 97°; C6-C7-C9-F10 -76°,2.17
4,C1-S2-C4-O5 60°; S2-C4-C6-C7 178°; C4-C6-C7-O8 -87°; C6-C7-C9-F10 -45°,2.57

17
C[S@@](=O)C(=O)CC(=O)C(F)(F)F conformer 1, 0.00 kcal/mol
C 0.76 -0.78 -2.39
S 1.65 -0.28 -0.91
O 1.21 1.09 -0.51
C 0.71 -1.41 0.22
O 0.74 -2.60 0.09
C 0.01 -0.63 1.31
C -0.92 0.37 0.66
O -1.64 0.08 -0.27
C -1.07 1.75 1.32
F -1.45 2.67 0.46
F -2.01 1.64 2.27
F 0.05 2.16 1.92
H -0.29 -0.50 -2.28
H 0.88 -1.85 -2.50
H 1.22 -0.26 -3.22
H -0.58 -1.33 1.90
H 0.74 -0.13 1.93

17
C[S@@](=O)C(=O)CC(=O)C(F)(F)F conformer 2, 1.64 kcal/mol
C -1.23 1.12 -2.52
S -1.24 -0.25 -1.35
O 0.03 -1.01 -1.51
C -0.98 0.86 0.11
O -1.76 1.71 0.39
C 0.30 0.53 0.85
C 0.23 -0.89 1.38
O -0.79 -1.49 1.56
C 1.59 -1.51 1.77
F 1.45 -2.74 2.21
F 2.14 -0.76 2.73
F 2.42 -1.52 0.73
H -0.26 1.61 -2.48
H -1.40 0.70 -3.50
H -2.03 1.80 -2.24
H 1.15 0.62 0.18
H 0.41 1.22 1.68

17
C[S@@](=O)C(=O)CC(=O)C(F)(F)F conformer 3, 2.17 kcal/mol
C 2.51 0.72 -0.41
S 2.13 -1.02 -0.11
O 2.05 -1.22 1.35
C 0.39 -0.82 -0.72
O 0.17 -0.54 -1.87
C -0.65 -1.11 0.34
C -1.96 -0.49 -0.04
O -2.87 -1.06 -0.57
C -2.10 1.01 0.33
F -2.33 1.11 1.65
F -3.09 1.59 -0.31
F -0.96 1.66 0.07
H 3.55 0.86 -0.14
H 2.35 0.93 -1.47
H 1.86 1.34 0.21
H -0.27 -0.76 1.30
H -0.78 -2.19 0.40

17
C[S@@](=O)C(=O)CC(=O)C(F)(F)F conformer 4, 2.57 kcal/mol
C -1.83 2.50 -0.02
S -0.16 2.20 -0.63
O 0.80 2.63 0.42
C -0.33 0.36 -0.47
O -1.18 -0.23 -1.08
C 0.70 -0.25 0.46
C 0.47 -1.73 0.59
O -0.27 -2.23 1.38
C 1.28 -2.61 -0.39
F 1.24 -2.10 -1.62
F 2.56 -2.62 0.01
F 0.84 -3.85 -0.42
H -1.90 2.16 1.01
H -1.99 3.57 -0.08
H -2.53 1.97 -0.67
H 1.69 0.00 0.08
H 0.60 0.23 1.43

**CCOc1ncc(CO)cc1Nc1cccc2cnccc12**

conformer,shape,relative energy (kcal/mol)
1,C1-C2-O3-C4 180°; C2-O3-C4-N5 1°; C6-C7-C8-O9 -118°; C7-C8-O9-H31 57°; C10-C11-N12-C13 -29°,0.00
2,C1-C2-O3-C4 -81°; C2-O3-C4-N5 -2°; C6-C7-C8-O9 -117°; C7-C8-O9-H31 56°; C10-C11-N12-C13 -32°,0.43
3,C1-C2-O3-C4 80°; C2-O3-C4-N5 4°; C6-C7-C8-O9 -128°; C7-C8-O9-H31 -172°; C10-C11-N12-C13 -35°,1.30
4,C1-C2-O3-C4 80°; C2-O3-C4-N5 3°; C6-C7-C8-O9 118°; C7-C8-O9-H31 172°; C10-C11-N12-C13 -14°,1.71
5,C1-C2-O3-C4 180°; C2-O3-C4-N5 0°; C6-C7-C8-O9 -44°; C7-C8-O9-H31 -53°; C10-C11-N12-C13 25°,2.28

**CC(C)(C)c1cc(F)c(S(N)(=O)=O)c(Cl)c1**

conformer,shape,relative energy (kcal/mol)
1,C1-C2-C5-C6 123°; C7-C9-S10-N11 122°; C9-S10-N11-H27 -71°,0.00
2,C1-C2-C5-C6 0°; C7-C9-S10-N11 122°; C9-S10-N11-H27 -122°,0.45
3,C1-C2-C5-C6 57°; C7-C9-S10-N11 53°; C9-S10-N11-H27 -101°,0.57

**CO/C(C[Si](C)(C)C)=N\COC(F)(F)F**

conformer,shape,relative energy (kcal/mol)
1,C1-O2-C3-C4 1°; O2-C3-C4-Si5 179°; C3-C4-Si5-C6 63°; C3-N9-C10-O11 180°; N9-C10-O11-C12 -92°,0.00
2,C1-O2-C3-C4 2°; O2-C3-C4-Si5 -177°; C3-C4-Si5-C6 63°; C3-N9-C10-O11 -175°; N9-C10-O11-C12 -71°,0.26
3,C1-O2-C3-C4 1°; O2-C3-C4-Si5 -179°; C3-C4-Si5-C6 -63°; C3-N9-C10-O11 -180°; N9-C10-O11-C12 -174°,0.44
4,C1-O2-C3-C4 14°; O2-C3-C4-Si5 92°; C3-C4-Si5-C6 69°; C3-N9-C10-O11 176°; N9-C10-O11-C12 -91°,0.69
5,C1-O2-C3-C4 11°; O2-C3-C4-Si5 95°; C3-C4-Si5-C6 -53°; C3-N9-C10-O11 180°; N9-C10-O11-C12 -178°,0.79

**O=Cc1cc(CO)[nH]n1**

conformer,shape,relative energy (kcal/mol)
1,O1-C2-C3-C4 0°; C4-C5-C6-O7 -142°; C5-C6-O7-H14 67°,0.00
2,O1-C2-C3-C4 0°; C4-C5-C6-O7 -180°; C5-C6-O7-H14 -179°,0.29
3,O1-C2-C3-C4 0°; C4-C5-C6-O7 40°; C5-C6-O7-H14 51°,2.09
4,O1-C2-C3-C4 179°; C4-C5-C6-O7 142°; C5-C6-O7-H14 -67°,3.92
5,O1-C2-C3-C4 -180°; C4-C5-C6-O7 180°; C5-C6-O7-H14 179°,4.24

15
O=Cc1cc(CO)[nH]n1 conformer 1, 0.00 kcal/mol
O -2.68 0.39 -2.55
C -2.60 0.65 -1.37
C -1.39 0.45 -0.57
C -0.14 -0.06 -0.97
C 0.62 -0.04 0.17
C 2.04 -0.41 0.46
O 2.17 -1.03 1.73
N -0.18 0.47 1.15
N -1.41 0.77 0.72
H -3.46 1.07 -0.81
H 0.15 -0.40 -1.95
H 2.67 0.48 0.51
H 2.42 -1.04 -0.35
H 1.72 -1.88 1.70
H 0.06 0.58 2.12

15
O=Cc1cc(CO)[nH]n1 conformer 2, 0.29 kcal/mol
O 3.76 0.32 -0.34
C 2.94 -0.43 -0.81
C 1.51 -0.35 -0.52
C 0.82 0.55 0.31
C -0.50 0.17 0.22
C -1.76 0.69 0.83
O -2.82 -0.12 0.35
N -0.52 -0.89 -0.62
N 0.68 -1.24 -1.09
H 3.22 -1.24 -1.50
H 1.24 1.36 0.88
H -1.90 1.73 0.54
H -1.68 0.65 1.92
H -3.64 0.20 0.72
H -1.35 -1.40 -0.90

15
O=Cc1cc(CO)[nH]n1 conformer 3, 2.09 kcal/mol
O 1.34 -1.94 -2.75
C 0.23 -1.52 -2.53
C -0.14 -0.79 -1.31
C 0.67 -0.44 -0.21
C -0.18 0.24 0.64
C 0.04 0.87 1.97
O 1.29 1.54 2.05
N -1.39 0.26 0.02
N -1.39 -0.36 -1.17
H -0.60 -1.66 -3.24
H 1.71 -0.66 -0.06
H 0.07 0.12 2.75
H -0.79 1.55 2.19
H 1.36 2.12 1.30
H -2.24 0.68 0.35

15
O=Cc1cc(CO)[nH]n1 conformer 4, 3.92 kcal/mol
O -1.06 3.80 0.14
C -1.14 2.75 -0.45
C -0.54 1.48 -0.02
C -0.63 0.24 -0.69
C 0.08 -0.64 0.09
C 0.37 -2.10 -0.01
O 1.69 -2.40 0.41
N 0.54 0.10 1.14
N 0.18 1.38 1.10
H -1.69 2.68 -1.41
H -1.14 0.03 -1.61
H 0.18 -2.43 -1.03
H -0.28 -2.66 0.65
H 2.31 -2.01 -0.21
H 1.13 -0.23 1.88

**O[C@@H](c1ccc(OC(F)(F)F)nc1)c1ncc2ncncc2n1**

conformer,shape,relative energy (kcal/mol)
1,H24-O1-C2-C3 -118°; O1-C2-C3-C4 27°; C5-C6-O7-C8 179°; C6-O7-C8-F9 -61°; O1-C2-C14-N15 172°; hydrogen bond O1-H···N23 2.00 Å,0.00
2,H24-O1-C2-C3 -120°; O1-C2-C3-C4 29°; C5-C6-O7-C8 -178°; C6-O7-C8-F9 -62°; O1-C2-C14-N15 173°; hydrogen bond O1-H···N23 2.00 Å,0.00
3,H24-O1-C2-C3 -113°; O1-C2-C3-C4 -160°; C5-C6-O7-C8 179°; C6-O7-C8-F9 62°; O1-C2-C14-N15 169°; hydrogen bond O1-H···N23 2.00 Å,0.20
4,H24-O1-C2-C3 -107°; O1-C2-C3-C4 26°; C5-C6-O7-C8 179°; C6-O7-C8-F9 -61°; O1-C2-C14-N15 -19°; hydrogen bond O1-H···N15 2.01 Å,0.79